## Computed tautomeric equilibria (isolated molecules, 298.15 K, ±1.9 kJ/mol)

| tautomer A | tautomer B | ΔH (A to B) (kJ/mol) | ΔG (A to B) (kJ/mol) |
| --- | --- | --- | --- |
| O=[N+]([O-])COCOCS | [O-][N+](O)=COCOCS | 76 | 71 |
| CC(=O)CNC(=O)C(N)C1CCC1 | C=C(O)CNC(O)C(N)=C1CCC1 | 160 | 168 |
| CC(=O)CNC(=O)C(N)C1CCC1 | C=C(O)CNC(O)C(=N)C1CCC1 | 150 | 156 |
| CC(=O)CNC(=O)C(N)C1CCC1 | C=C(O)CNC(=O)C(N)C1CCC1 | 48 | 54 |
| CC(=O)CNC(=O)C(N)C1CCC1 | C=C(O)CNC(O)=C(N)C1CCC1 | 148 | 154 |
| C#CC1CC(CO)C(=O)O1 | C#CC1CC(CO)=C(O)O1 | 104 | 99 |
| C=C(O)COC=CB(O)O | CC(O)=COC=CB(O)O | -13 | -15 |
| C=C(O)COC=CB(O)O | CC(=O)COC=CB(O)O | -46 | -49 |
| CC(=O)OCOC(=O)CBr | C=C(O)OCOC(=O)CBr | 107 | 109 |
| CC(=O)OCOC(=O)CBr | CC(=O)OCOC(O)=CBr | 96 | 99 |
| CC(=O)OCOC(=O)CBr | C=C(O)OCOC(O)=CBr | 204 | 207 |
| CC(=O)Oc1cccnc1N | CC(=O)Oc1ccc[nH]c1=N | 59 | 57 |
| CC(=O)Oc1cccnc1N | C=C(O)Oc1ccc[nH]c1=N | 158 | 162 |
| CC(=O)Oc1cccnc1N | C=C(O)Oc1cccnc1N | 104 | 108 |
| C=Cc1ccc(C(N)=O)[nH]1 | CC=C1C=CC(C(N)=O)=N1 | 40 | 41 |
| C=Cc1ccc(C(N)=O)[nH]1 | C=CC1=NC(=C(N)O)C=C1 | 82 | 85 |
| C=Cc1ccc(C(N)=O)[nH]1 | CC=C1C=CC(C(=N)O)=N1 | 86 | 90 |
| C=Cc1ccc(C(N)=O)[nH]1 | C=CC1=NC(C(=N)O)C=C1 | 127 | 131 |
| Nc1ccc(C(F)F)[nH]1 | NC1=NC(C(F)F)=CC1 | 22 | 24 |
| Nc1ccc(C(F)F)[nH]1 | N=C1CC=C(C(F)F)N1 | 36 | 36 |